# Enthalpies of isomers, calculated (isolated molecules, 298.15 K)

## C8H14O4S (±0.2 kcal/mol)

{"isomer": "CS[C@]1(O)CO[C@H](C(=O)CCO)C1", "enthalpy_above_the_lowest_of_these_kcal_per_mol": 1.1}
{"isomer": "CS[C@]1(O)CO[C@@H](C(=O)CCO)C1", "enthalpy_above_the_lowest_of_these_kcal_per_mol": 0.0}

## C8H13FO (±0.2 kcal/mol)

{"isomer": "C=C[C@H](CF)C[C@H](O)C=C", "enthalpy_above_the_lowest_of_these_kcal_per_mol": 0.0}
{"isomer": "C=C[C@H](CF)C[C@@H](O)C=C", "enthalpy_above_the_lowest_of_these_kcal_per_mol": 1.7}

## C9H12N2O3S (±0.2 kcal/mol)

{"isomer": "CC(=O)[C@]1(N)SCO[C@@H]2[C@H](C#N)OC[C@H]21", "enthalpy_above_the_lowest_of_these_kcal_per_mol": 2.2}
{"isomer": "CC(=O)[C@]1(N)SCO[C@H]2[C@@H](C#N)OC[C@@H]21", "enthalpy_above_the_lowest_of_these_kcal_per_mol": 1.5}
{"isomer": "CC(=O)[C@]1(N)SCO[C@H]2[C@@H](C#N)OC[C@H]21", "enthalpy_above_the_lowest_of_these_kcal_per_mol": 0.0}
{"isomer": "CC(=O)[C@]1(N)SCO[C@@H]2[C@@H](C#N)OC[C@H]21", "enthalpy_above_the_lowest_of_these_kcal_per_mol": 2.4}

## C14H17N5OS (±0.3 kcal/mol)

{"isomer": "Cc1cnncc1S[C@H]1C[C@H]2c3ocnc3N[C@H]2CCN1", "enthalpy_above_the_lowest_of_these_kcal_per_mol": 0.0}
{"isomer": "Cc1cnncc1S[C@H]1C[C@H]2c3ocnc3N[C@@H]2CCN1", "enthalpy_above_the_lowest_of_these_kcal_per_mol": 0.2}
{"isomer": "Cc1cnncc1S[C@H]1C[C@@H]2c3ocnc3N[C@@H]2CCN1", "enthalpy_above_the_lowest_of_these_kcal_per_mol": 0.8}
{"isomer": "Cc1cnncc1S[C@H]1C[C@@H]2c3ocnc3N[C@H]2CCN1", "enthalpy_above_the_lowest_of_these_kcal_per_mol": 0.0}

## C11H14O (±0.5 kcal/mol)

{"isomer": "C=C/C=C(\\C=C)C(=O)C1CCC1", "enthalpy_above_the_lowest_of_these_kcal_per_mol": 57.0}
{"isomer": "OCCc1cccc(C2CC2)c1", "enthalpy_above_the_lowest_of_these_kcal_per_mol": 21.9}
{"isomer": "C=CCC[C@H](C=C)c1ccco1", "enthalpy_above_the_lowest_of_these_kcal_per_mol": 44.5}
{"isomer": "C#C/C=C\\[C@H](OC=C)C1CCC1", "enthalpy_above_the_lowest_of_these_kcal_per_mol": 92.5}
{"isomer": "C#C[C@H]1CCC(=O)[C@H](C2CC2)C1", "enthalpy_above_the_lowest_of_these_kcal_per_mol": 57.3}
{"isomer": "CC(C)Cc1cccc(C=O)c1", "enthalpy_above_the_lowest_of_these_kcal_per_mol": 0.0}
{"isomer": "Oc1cccc(CCC2CC2)c1", "enthalpy_above_the_lowest_of_these_kcal_per_mol": 19.8}
{"isomer": "C[C@H]1C[C@@H](c2ccccc2)CO1", "enthalpy_above_the_lowest_of_these_kcal_per_mol": 6.5}

## C12H21NO2 (±0.2 kcal/mol)

{"isomer": "C1CC[C@H]2COCC[C@]23OCNC[C@@H]3C1", "enthalpy_above_the_lowest_of_these_kcal_per_mol": 1.5}
{"isomer": "C1CC[C@H]2COCC[C@@]23OCNC[C@@H]3C1", "enthalpy_above_the_lowest_of_these_kcal_per_mol": 4.7}
{"isomer": "C1CC[C@@H]2CNCO[C@]23CCOC[C@@H]3C1", "enthalpy_above_the_lowest_of_these_kcal_per_mol": 0.0}
{"isomer": "C1CC[C@@H]2CNCO[C@@]23CCOC[C@@H]3C1", "enthalpy_above_the_lowest_of_these_kcal_per_mol": 2.3}

## C3H6FNS (±0.16 kcal/mol)

{"isomer": "CS[C@H]1C[N@]1F", "enthalpy_above_the_lowest_of_these_kcal_per_mol": 0.0}
{"isomer": "CS[C@H]1C[N@@]1F", "enthalpy_above_the_lowest_of_these_kcal_per_mol": 2.2}

## C5H9NO4S (±0.2 kcal/mol)

{"isomer": "CS(=O)(=O)C/C=C/C[N+](=O)[O-]", "enthalpy_above_the_lowest_of_these_kcal_per_mol": 0.0}
{"isomer": "CS(=O)(=O)C/C=C\\C[N+](=O)[O-]", "enthalpy_above_the_lowest_of_these_kcal_per_mol": 0.3}